Geometry, calculated (gas phase, Å, at the energy minimum):

25
C10H11FN2O
H 0.3730 2.0321 -0.6314
C -0.9960 0.0843 -1.7352
O 2.7631 -0.1038 1.3470
C 0.8297 -1.3116 -1.0363
H 0.7424 -3.3621 -1.7123
H -1.4880 1.0478 -1.7575
C 0.8178 1.0979 -0.2931
H -2.2388 1.0612 0.9565
N -0.3974 1.2627 1.8908
C 0.6193 0.9423 1.1950
C 0.2681 -2.3921 -1.7051
H 0.6907 0.4465 3.6468
N 1.5629 0.1339 3.2592
H 1.8880 1.1344 -0.4836
F -1.4725 -3.2486 -3.0297
H 2.2607 -0.3232 3.8136
C 1.7625 0.2708 1.9371
H -2.4976 -0.8831 -2.9576
C 0.2044 -0.0627 -1.0438
H -2.0736 2.4774 1.9913
C -1.5717 -0.9868 -2.4121
H 1.7640 -1.4301 -0.5042
C -0.9254 -2.2070 -2.3795
H -1.3264 2.4613 0.3827
C -1.5593 1.8583 1.2615
SMILES: C/N=C(\Cc1ccc(F)cc1)C(N)=O

28
C12H14FN
H 0.6693 0.7251 -1.9968
C -1.1912 0.7030 -0.0186
H -1.8608 0.3022 0.7447
C 1.6932 2.9772 0.6618
H -0.3520 -1.3722 1.4113
C 0.3527 -0.8685 2.0532
C -1.5863 -1.5879 -1.0129
H -1.7088 1.5215 -0.5174
H 2.5745 2.3665 0.4520
C 0.4046 -1.1966 -2.9105
H 1.6242 3.1154 1.7431
H -2.3647 -1.7440 -0.2767
C 0.1185 -0.2057 -1.9790
H 1.8418 3.9495 0.2012
H 1.6958 0.8676 1.9683
C 0.6827 0.5716 1.7450
C 0.0493 1.2914 0.6111
H 1.1674 -1.4844 2.4016
H 0.3080 0.3280 3.9242
C -1.3162 -2.5921 -1.9373
H 1.1723 -1.0668 -3.6588
H -1.2064 0.4433 2.9209
N 0.4882 2.3783 0.1035
C -0.3197 -2.3743 -2.8689
C -0.1542 0.2044 2.9574
C -0.8763 -0.3890 -1.0177
H -1.8599 -3.5251 -1.9394
F -0.0458 -3.3384 -3.7653
SMILES: C/N=C(/Cc1ccc(F)cc1)C1CC1